**Conformers (computed, gas phase, atoms numbered as in the SMILES, hydrogens last, ±0.4 kJ/mol)**

**CC#CC[C@H](N=O)c1ccncc1**

| conformer | shape | energy above the lowest (kJ/mol) |
| --- | --- | --- |
| 1 | C3-C4-C5-N6 -65°; C4-C5-N6-O7 119°; C4-C5-C8-C9 -117° | 0.0 |
| 2 | C3-C4-C5-N6 179°; C4-C5-N6-O7 114°; C4-C5-C8-C9 64° | 0.1 |
| 3 | C3-C4-C5-N6 -66°; C4-C5-N6-O7 -18°; C4-C5-C8-C9 -116° | 3.3 |
| 4 | C3-C4-C5-N6 63°; C4-C5-N6-O7 96°; C4-C5-C8-C9 -100° | 4.4 |
| 5 | C3-C4-C5-N6 56°; C4-C5-N6-O7 125°; C4-C5-C8-C9 -1° | 9.6 |

**CC#CCCN=O**

| conformer | shape | energy above the lowest (kJ/mol) |
| --- | --- | --- |
| 1 | C3-C4-C5-N6 -180°; C4-C5-N6-O7 0° | 0.0 |
| 2 | C3-C4-C5-N6 68°; C4-C5-N6-O7 -127° | 2.4 |
| 3 | C3-C4-C5-N6 175°; C4-C5-N6-O7 124° | 2.8 |
| 4 | C3-C4-C5-N6 66°; C4-C5-N6-O7 127° | 6.6 |

14
CC#CCCN=O conformer 1, 0.0 kJ/mol
C 1.4791 -2.6661 0.0991
C 0.7369 -1.4192 0.2636
C 0.1201 -0.3945 0.4194
C -0.6230 0.8548 0.5726
C -0.7096 1.5886 -0.7536
N -1.4442 2.8782 -0.7221
O -1.8771 3.1703 0.3662
H 0.9163 -3.5042 0.5056
H 1.6725 -2.8657 -0.9530
H 2.4352 -2.6163 0.6165
H -0.1408 1.4907 1.3146
H -1.6264 0.6514 0.9459
H -1.2138 0.9968 -1.5198
H 0.2749 1.8351 -1.1550

14
CC#CCCN=O conformer 2, 2.4 kJ/mol
C -1.4457 0.6282 2.3712
C -1.0286 0.2209 1.0332
C -0.6875 -0.1203 -0.0718
C -0.2119 -0.5099 -1.3977
C 1.2475 -0.1199 -1.6143
N 2.0929 -0.9408 -0.7139
O 2.8410 -0.2876 -0.0292
H -1.9745 -0.1796 2.8729
H -0.5808 0.8952 2.9753
H -2.1071 1.4912 2.3231
H -0.8190 -0.0317 -2.1660
H -0.3138 -1.5876 -1.5290
H 1.4328 0.9371 -1.4289
H 1.5548 -0.3954 -2.6248

14
CC#CCCN=O conformer 3, 2.8 kJ/mol
C -0.2684 -2.2173 2.1091
C -0.0740 -1.3582 0.9450
C 0.0894 -0.6596 -0.0241
C 0.2774 0.2156 -1.1779
C 0.1232 1.6846 -0.7905
N 0.4481 2.5080 -1.9782
O -0.4399 3.2606 -2.2987
H 0.6498 -2.7474 2.3542
H -0.5635 -1.6297 2.9761
H -1.0462 -2.9539 1.9175
H -0.4511 -0.0319 -1.9513
H 1.2673 0.0627 -1.6085
H 0.8669 1.9447 -0.0363
H -0.8788 1.9219 -0.4364

14
CC#CCCN=O conformer 4, 6.6 kJ/mol
C -1.9414 1.6979 -1.4590
C -1.2259 0.6587 -0.7253
C -0.6354 -0.1914 -0.1075
C 0.1024 -1.2219 0.6197
C 1.6142 -1.0046 0.5994
N 1.9399 0.2249 1.3631
O 2.7746 0.0430 2.2168
H -1.3362 2.5993 -1.5333
H -2.1828 1.3647 -2.4665
H -2.8706 1.9542 -0.9539
H -0.2394 -1.2658 1.6551
H -0.1037 -2.1981 0.1801
H 2.1556 -1.8451 1.0328
H 1.9485 -0.8159 -0.4214

**CC(=O)[C@H](CC(F)F)N=O**

| conformer | shape | energy above the lowest (kJ/mol) |
| --- | --- | --- |
| 1 | C1-C2-C4-C5 -174°; C2-C4-C5-C6 165°; C4-C5-C6-F7 -173°; C2-C4-N9-O10 126° | 0.0 |
| 2 | C1-C2-C4-C5 175°; C2-C4-C5-C6 72°; C4-C5-C6-F7 174°; C2-C4-N9-O10 -98° | 2.2 |
| 3 | C1-C2-C4-C5 -152°; C2-C4-C5-C6 86°; C4-C5-C6-F7 -52°; C2-C4-N9-O10 -89° | 2.8 |
| 4 | C1-C2-C4-C5 -176°; C2-C4-C5-C6 161°; C4-C5-C6-F7 -62°; C2-C4-N9-O10 -96° | 3.4 |
| 5 | C1-C2-C4-C5 120°; C2-C4-C5-C6 75°; C4-C5-C6-F7 62°; C2-C4-N9-O10 -121° | 8.5 |

17
CC(=O)[C@H](CC(F)F)N=O conformer 1, 0.0 kJ/mol
C 1.1303 -1.8598 -1.5778
C -0.0536 -1.2167 -0.9177
O -1.1822 -1.6282 -1.0286
C 0.2295 0.0253 -0.0572
C -0.9931 0.5229 0.6764
C -0.6684 1.5000 1.7741
F -1.7952 1.7693 2.4802
F 0.2217 0.9368 2.6439
N 0.8853 1.0219 -0.9782
O 0.3370 2.0927 -1.0067
H 1.6600 -1.1256 -2.1835
H 0.8001 -2.6935 -2.1886
H 1.8271 -2.2099 -0.8156
H 1.0396 -0.2434 0.6282
H -1.5004 -0.3274 1.1289
H -1.6894 0.9907 -0.0167
H -0.2483 2.4450 1.4389

17
CC(=O)[C@H](CC(F)F)N=O conformer 2, 2.2 kJ/mol
C -0.0775 -0.5192 -2.3977
C 0.3581 0.1202 -1.1116
O 1.0883 1.0817 -1.0698
C -0.1698 -0.5058 0.1878
C 0.4193 0.1268 1.4330
C -0.1160 1.5113 1.6888
F 0.3527 1.9550 2.8824
F -1.4770 1.4668 1.7876
N 0.2307 -1.9520 0.1789
O -0.6469 -2.6883 -0.1945
H -1.1300 -0.7944 -2.3655
H 0.1216 0.1569 -3.2226
H 0.4912 -1.4391 -2.5437
H -1.2608 -0.4646 0.1701
H 0.1714 -0.4819 2.3030
H 1.5025 0.1859 1.3474
H 0.1424 2.2405 0.9264

17
CC(=O)[C@H](CC(F)F)N=O conformer 3, 2.8 kJ/mol
C -1.0809 0.1319 -2.0702
C -0.1218 0.6608 -1.0483
O 0.2034 1.8193 -0.9652
C 0.4864 -0.3884 -0.1017
C 0.8694 0.1981 1.2417
C -0.2973 0.2028 2.1906
F -1.3790 0.7929 1.6109
F -0.6671 -1.0750 2.4854
N 1.7515 -0.8387 -0.7888
O 1.5761 -1.7621 -1.5412
H -0.6522 -0.7353 -2.5734
H -1.3325 0.9078 -2.7855
H -1.9814 -0.2074 -1.5561
H -0.1708 -1.2541 -0.0250
H 1.2248 1.2180 1.1026
H 1.6685 -0.3873 1.6962
H -0.0970 0.7168 3.1280

17
CC(=O)[C@H](CC(F)F)N=O conformer 4, 3.4 kJ/mol
C 2.1160 1.3385 0.6847
C 0.6305 1.2348 0.4924
O -0.1231 2.1597 0.6765
C 0.0914 -0.1303 0.0306
C -1.3987 -0.0810 -0.2318
C -1.8614 -1.2247 -1.0908
F -1.2619 -1.1629 -2.3128
F -1.4975 -2.4137 -0.5388
N 0.3522 -1.0901 1.1622
O 1.3646 -1.7257 1.0268
H 2.6323 1.0461 -0.2291
H 2.4431 0.6534 1.4664
H 2.3731 2.3570 0.9554
H 0.6714 -0.4635 -0.8316
H -1.9361 -0.1080 0.7158
H -1.6580 0.8528 -0.7265
H -2.9379 -1.2425 -1.2493